## Bond strengths of BrCCCc1ccccc1 (calculated, isolated molecules, 298.15 K, ±2 kJ/mol)

bond: radicals formed | bond dissociation enthalpy (kJ/mol)
- C-Br: [Br] + [CH2]CCc1ccccc1 | 303
- C-C: [CH2]Br + [CH2]Cc1ccccc1 | 382
- C-C: [CH2]CBr + [CH2]c1ccccc1 | 320
- C-C: [CH2]CCBr + [c]1ccccc1 | 435
- C-H: Br[CH]CCc1ccccc1 + [H] | 415
- C-H: BrC[CH]Cc1ccccc1 + [H] | 403
- C-H: BrCC[CH]c1ccccc1 + [H] | 372
- C-H: BrCCCc1[c]cccc1 + [H] | 470
- C-H: BrCCCc1c[c]ccc1 + [H] | 471
- C-H: BrCCCc1cc[c]cc1 + [H] | 472